Enthalpies of isomers of C16H25N5S, computed (isolated molecules, 298.15 K, from a machine-learned potential, ±4 kJ/mol)

{"isomer": "c1ncnc(S[C@H]2C[C@H]3CC[C@H]4CCCN[C@@H]4CC[C@@H]3N2)n1", "relative_enthalpy_kj_per_mol": 0.0}
{"isomer": "C1CCc2nnc(CN[C@H]3C[C@@H]4SCC[C@@H]4CN3)nc2CC1", "relative_enthalpy_kj_per_mol": 50.8}
{"isomer": "C[C@](N)(c1ccc(C#N)c(S)c1NN)[C@H]1CCCCCNC1", "relative_enthalpy_kj_per_mol": 138.0}